Computed forces (eV/Å, ±0.009) and positions (Å), distorted molecules. Atoms in the order of the SMILES, hydrogens last

## C=C[C@H](N/C=C\C(=O)O)c1ccc(OC)cc1

Energy above the relaxed shape: 0.642 eV

atom Fx Fy Fz x y z
C1 1.249 0.592 -0.815 0.483 -3.192 1.452
C2 0.932 -1.555 0.999 -0.551 -2.510 0.941
C3 2.298 1.859 1.836 -0.495 -1.595 -0.211
N4 -1.196 -0.509 -0.008 0.852 -1.550 -0.826
C5 -0.771 1.767 0.778 1.846 -0.779 -0.402
C6 1.325 0.320 0.162 3.135 -0.841 -0.776
C7 3.653 2.993 1.577 3.560 -1.913 -1.633
O8 -1.892 -2.779 -1.646 2.896 -2.757 -2.102
O9 -1.441 -0.863 -0.478 4.958 -1.852 -1.847
C10 -0.400 0.444 -1.427 -0.972 -0.203 0.199
C11 0.725 0.081 3.592 -1.468 0.641 -0.856
C12 -0.152 0.684 0.132 -1.880 1.930 -0.556
C13 0.349 -1.448 -1.232 -1.845 2.433 0.775
O14 0.087 0.076 0.385 -2.230 3.665 1.146
C15 -1.133 -1.483 -0.963 -2.697 4.534 0.140
C16 -0.223 0.897 1.189 -1.372 1.570 1.761
C17 -0.247 0.059 -1.167 -0.939 0.280 1.512
H18 -0.938 0.086 0.154 1.520 -3.104 1.058
H19 -0.441 -0.254 0.347 0.416 -3.845 2.294
H20 -0.670 0.275 -0.015 -1.492 -2.716 1.408
H21 -1.781 -0.967 -2.165 -1.133 -1.929 -0.930
H22 -0.069 -0.156 -0.115 1.140 -2.344 -1.378
H23 0.202 -0.596 -0.180 1.526 0.069 0.227
H24 -0.680 -0.650 -0.339 3.874 -0.107 -0.405
H25 0.150 0.486 0.370 5.105 -2.608 -2.450
H26 -0.036 -0.639 -1.644 -1.471 0.308 -1.838
H27 -0.049 0.010 0.200 -2.207 2.553 -1.382
H28 -0.121 0.087 -0.047 -1.915 4.727 -0.595
H29 1.246 0.684 0.471 -3.618 4.073 -0.361
H30 -0.152 0.845 0.300 -2.995 5.415 0.648
H31 0.066 -0.212 -0.383 -1.370 1.963 2.785
H32 0.111 -0.133 0.134 -0.595 -0.338 2.321

## CC#C[C@H]1CCC1=O

Energy above the relaxed shape: 0.604 eV

atom Fx Fy Fz x y z
C1 0.022 -0.027 -0.020 -1.775 -1.689 -2.388
C2 0.022 0.010 0.014 -1.183 -0.796 -1.398
C3 0.003 -0.015 0.144 -0.692 -0.049 -0.588
C4 -0.388 0.212 0.859 -0.053 0.818 0.379
C5 5.944 -3.326 -7.468 0.250 0.307 1.886
C6 -0.889 0.210 0.589 1.717 0.947 1.695
C7 -0.454 -0.504 0.668 1.450 1.138 0.203
O8 -0.046 0.033 0.045 2.143 1.334 -0.749
H9 -0.026 0.009 -0.005 -2.773 -1.356 -2.662
H10 -0.006 -0.002 0.011 -1.165 -1.716 -3.289
H11 0.000 0.007 -0.003 -1.848 -2.703 -1.997
H12 0.005 0.088 -0.203 -0.588 1.766 0.476
H13 -0.557 1.347 0.626 0.399 -0.815 1.774
H14 -3.747 1.928 4.733 -0.316 0.584 2.604
H15 0.204 0.115 -0.062 1.761 1.907 2.206
H16 -0.087 -0.088 0.073 2.597 0.362 1.947

## CC(=O)[C@H](O)[C@@H](O)Cc1ccc(F)cc1

Energy above the relaxed shape: 1.857 eV

atom Fx Fy Fz x y z
C1 -0.256 2.260 -1.859 -1.821 -0.986 2.691
C2 -0.573 8.642 -2.808 -0.986 -1.935 1.898
O3 0.494 -9.907 1.482 -1.050 -3.029 2.125
C4 0.571 1.224 5.374 -0.141 -1.398 0.646
O5 0.327 -2.297 -0.859 0.712 -2.381 0.283
C6 -1.341 0.221 -2.365 0.742 -0.239 1.273
O7 1.202 -1.149 0.328 1.491 -0.657 2.351
C8 0.900 -2.966 0.526 1.583 0.379 0.128
C9 -1.636 -0.180 -0.640 0.890 0.899 -1.047
C10 -2.829 7.844 -0.458 0.557 0.039 -2.130
C11 1.778 -1.894 2.131 -0.234 0.631 -3.196
C12 0.118 -1.068 -1.479 -0.654 1.927 -3.047
F13 -1.081 0.899 -1.133 -1.331 2.403 -4.068
C14 0.120 -0.857 1.201 -0.361 2.750 -2.018
C15 1.657 0.100 1.607 0.350 2.195 -0.990
H16 -0.126 0.202 0.575 -1.142 -0.452 3.337
H17 0.481 -0.641 0.861 -2.245 -0.218 1.969
H18 0.104 -0.417 0.413 -2.665 -1.446 3.171
H19 -0.981 0.252 -1.610 -0.798 -0.966 -0.041
H20 0.331 0.982 -0.369 0.353 -3.235 0.640
H21 -0.447 0.001 0.290 0.115 0.569 1.625
H22 -0.849 0.943 0.051 2.069 -1.418 2.098
H23 0.187 0.511 0.177 2.181 -0.491 -0.214
H24 1.044 1.290 0.247 2.219 1.037 0.638
H25 2.096 -5.430 -0.387 0.932 -0.844 -2.214
H26 -0.240 0.308 -0.086 -0.438 0.029 -4.069
H27 -0.518 1.639 -0.174 -0.809 3.679 -1.908
H28 -0.530 -0.512 -1.035 0.638 2.795 -0.084

## C#C/C=C\C(=O)OCCCl

Energy above the relaxed shape: 0.842 eV

atom Fx Fy Fz x y z
C1 0.279 -0.335 1.620 -1.966 3.065 -1.388
C2 -0.476 2.331 -5.802 -1.853 2.508 -0.285
C3 -0.074 0.203 2.864 -1.769 1.832 0.870
C4 -0.530 -0.256 2.341 -1.111 0.703 1.143
C5 1.179 0.127 -5.162 -0.412 -0.121 0.215
O6 -0.258 -1.720 5.170 -0.280 0.192 -1.045
O7 0.236 1.052 -1.786 0.094 -1.256 0.797
C8 -0.944 -1.116 1.582 0.886 -2.066 -0.132
C9 0.265 1.859 -0.183 2.261 -1.602 -0.371
Cl10 0.793 -0.267 1.303 3.198 -1.543 1.089
H11 -0.030 -0.667 0.886 -1.995 3.658 -2.305
H12 0.115 -0.664 -0.147 -2.201 2.403 1.708
H13 0.205 -0.145 -0.860 -1.135 0.410 2.208
H14 0.089 0.142 -0.152 0.898 -3.033 0.381
H15 -0.717 0.229 -0.706 0.401 -2.196 -1.068
H16 -0.129 -0.821 -0.587 2.273 -0.539 -0.675
H17 -0.003 0.048 -0.382 2.768 -2.267 -1.052